# Computed electron affinities of radicals (isolated molecules, 298.15 K, ±0.6 kcal/mol)

radical	anion	electron affinity (kcal/mol)
[CH2]C(=O)Nc1cccnc1OC(C)=O	[CH2-]C(=O)Nc1cccnc1OC(C)=O	51.8
CC(=O)[N]c1cccnc1OC(C)=O	CC(=O)[N-]c1cccnc1OC(C)=O	72.0
[CH2]C(=O)Oc1ncccc1NC(C)=O	[CH2-]C(=O)Oc1ncccc1NC(C)=O	61.3
[CH2]C(=O)Nc1cccnc1OO	[CH2-]C(=O)Nc1cccnc1OO	51.0
CC(=O)[N]c1cccnc1OO	CC(=O)[N-]c1cccnc1OO	71.4
CC(=O)Nc1cccnc1O[O]	CC(=O)Nc1cccnc1O[O-]	53.0
CC(=O)[N]c1cccnc1OS(=O)(=O)O	CC(=O)[N-]c1cccnc1OS(=O)(=O)O	82.5
CC(=O)Nc1cccnc1OS([O])(=O)=O	CC(=O)Nc1cccnc1OS(=O)(=O)[O-]	127.0
[CH2]C(=O)Nc1cccnc1O[N+](=O)[O-]	[CH2-]C(=O)Nc1cccnc1O[N+](=O)[O-]	55.1
CC(=O)[N]c1cccnc1O[N+](=O)[O-]	CC(=O)[N-]c1cccnc1O[N+](=O)[O-]	77.8
[CH2]C(=O)Nc1cccnc1S	[CH2-]C(=O)Nc1cccnc1S	49.9
CC(=O)[N]c1cccnc1S	CC(=O)[N-]c1cccnc1S	69.2
CC(=O)Nc1cccnc1[S]	CC(=O)Nc1cccnc1[S-]	69.0
[CH2]C(=O)Nc1cccnc1S(C)(=O)=O	[CH2-]C(=O)Nc1cccnc1S(C)(=O)=O	52.1
CC(=O)[N]c1cccnc1S(C)(=O)=O	CC(=O)[N-]c1cccnc1S(C)(=O)=O	77.1
[CH2]S(=O)(=O)c1ncccc1NC(C)=O	[CH2-]S(=O)(=O)c1ncccc1NC(C)=O	63.4